# Computed geometry (isolated molecules, Å, at the energy minimum)

21
C8H11NO
C 0.01 1.00 1.50
H -1.23 -1.38 1.19
H 1.99 -2.21 -0.28
C -1.15 -0.85 0.25
H 1.49 1.36 0.01
O 0.02 0.56 2.62
C -1.19 0.66 0.60
C 0.20 -1.03 -1.94
C -1.30 1.52 -0.58
H 0.76 2.81 0.65
C 0.11 -1.28 -0.46
H 1.93 1.90 1.65
H 1.12 -1.44 -2.35
N -1.38 2.21 -1.50
H 0.17 0.04 -2.17
C 1.13 1.82 0.92
H -0.64 -1.48 -2.46
H -2.08 0.83 1.21
H -2.03 -1.08 -0.36
H 1.00 -2.08 1.28
C 1.08 -1.89 0.21
SMILES: C=C(C)C[C@H](C#N)C(C)=O

22
C7H11NO2S
C 0.81 0.69 1.28
H 1.06 -0.50 -0.42
H 2.51 2.48 0.11
H -1.65 0.78 0.19
C -1.38 -1.31 0.59
C 0.42 0.32 -0.08
C -2.03 -1.26 1.75
N 1.14 1.01 2.34
H 0.17 -2.61 -0.16
S 0.74 1.68 -1.22
O -0.10 2.78 -0.84
H -2.36 -0.31 2.17
H -1.36 -2.74 -1.00
H -1.29 -0.19 -1.24
H -2.25 -2.15 2.31
H -1.18 -3.45 0.61
C -1.07 -0.05 -0.18
C -0.91 -2.60 -0.02
H 2.63 2.92 -1.62
H 3.05 1.27 -1.11
O 0.64 1.12 -2.53
C 2.42 2.12 -0.92
SMILES: C=C(C)C[C@H](C#N)S(C)(=O)=O

26
C12H13N
H 1.64 -1.55 -1.59
H 1.49 1.23 1.10
C -1.43 1.33 0.61
N 0.70 3.67 -1.24
C -1.35 -0.51 -0.94
C -3.23 -0.27 0.54
C 0.64 2.53 -1.09
H -3.02 -1.84 -0.90
H 3.29 -1.27 -1.06
C 2.31 -1.61 -0.72
H 1.55 -2.35 1.78
H -3.17 1.42 1.86
H -4.19 -0.62 0.90
C 1.47 -1.29 1.59
C 0.61 1.08 -0.86
C -2.58 -0.96 -0.47
H -0.99 2.22 1.03
C 1.71 0.71 0.16
H 1.11 -0.66 2.40
C -2.66 0.88 1.08
H 2.66 1.10 -0.22
H 2.38 -2.65 -0.43
H -0.84 -1.05 -1.73
H 0.83 0.60 -1.81
C -0.76 0.63 -0.40
C 1.81 -0.76 0.41
SMILES: C=C(C)C[C@H](C#N)c1ccccc1

16
C6H7NO2
H 1.24 0.41 0.97
O 2.87 0.60 -0.95
O 1.09 -0.02 -2.17
C -0.87 -1.38 1.32
C 1.06 -0.36 0.22
H 1.63 -1.25 0.53
H -1.02 1.04 -1.09
H -2.73 1.92 0.39
H -0.56 -1.38 -0.74
C -1.26 0.55 -0.16
H -2.45 0.54 1.58
C 1.64 0.08 -1.10
N -1.20 -1.91 2.29
C -2.19 1.03 0.65
C -0.43 -0.69 0.10
H 3.18 0.83 -1.83
SMILES: C=C[C@H](C#N)CC(=O)O

20
C8H11N
C 1.03 -0.11 1.71
C -2.48 -0.34 -0.20
C 3.03 1.47 0.46
H -3.21 -0.51 0.58
H -0.15 0.30 -1.43
N 1.34 -0.74 2.63
C -2.15 -1.49 -1.12
H -2.65 -2.43 -0.95
H -1.94 -1.26 -2.15
H 3.31 0.85 1.30
C -1.15 -1.03 -0.10
C 0.64 0.65 0.53
H -0.17 1.32 0.83
C 0.08 -0.30 -0.55
H 1.52 2.11 -0.85
H -2.50 0.65 -0.63
H 0.87 -1.00 -0.84
H 3.79 2.08 0.01
C 1.78 1.48 -0.00
H -1.01 -1.68 0.76
SMILES: C=C[C@H](C#N)CC1CC1

23
C11H10ClN
H -0.22 -1.82 0.39
C -0.47 0.72 -0.47
C 0.59 1.46 -0.97
C 0.93 -1.98 3.39
C 0.21 -1.14 1.12
H -2.32 0.53 -3.32
H 1.98 -1.86 3.16
H 1.42 1.72 -0.32
H -2.36 -0.19 -0.96
C -0.48 0.23 0.95
H 0.67 -2.37 4.37
Cl -0.41 2.03 -4.79
C 0.62 1.87 -2.30
C -1.52 0.39 -1.33
C -0.44 1.53 -3.14
C -1.51 0.78 -2.66
H 1.44 2.45 -2.69
H -1.51 0.12 1.30
C -0.01 -1.69 2.51
H -1.06 -1.83 2.76
N 2.77 -0.90 0.59
H 0.01 0.95 1.61
C 1.64 -1.02 0.81
SMILES: C=C[C@H](C#N)Cc1ccc(Cl)cc1